## Conformers, calculated (isolated molecules, atoms numbered as in the SMILES, hydrogens last, machine-learned potential, ±0.004 eV)

### CN1CCC[C@H]2CCC[C@]21C(=O)Nc1ccccc1

conformer,shape,relative energy (eV)
1,C9-C10-C11-O12 -18°; C10-C11-N13-C14 177°; C11-N13-C14-C15 -3°; C1 on N2 equatorial; C7 on C6 equatorial; C9 on C10 axial; C11 on C10 equatorial; hydrogen bond N13-H···N2 2.13 Å,0.000
2,C9-C10-C11-O12 -27°; C10-C11-N13-C14 178°; C11-N13-C14-C15 176°; hydrogen bond N13-H···N2 2.08 Å,0.112
3,C9-C10-C11-O12 -81°; C10-C11-N13-C14 -178°; C11-N13-C14-C15 -177°; hydrogen bond N13-H···N2 2.03 Å,0.262

### CN1CCC[C@H]2NCN[C@H]3NCC[C@]321

conformer,shape,relative energy (eV)
1,differs in other angles,0.000
2,differs in other angles,0.037
3,differs in other angles,0.156
4,differs in other angles,0.246

### CN1CCC[C@H]2NCN[C@H]3NCC[C@@]321

conformer,shape,relative energy (eV)
1,C1 on N2 equatorial; N7 on C6 axial; C13 on C14 axial; C10 on C14 equatorial; C5 on C6 equatorial; N11 on C10 equatorial; C13 on C14 equatorial; N2 on C14 axial,0.000
2,differs in other angles,0.227

### CN1CCC[C@H]2NCN[C@@H]3NCC[C@]321

conformer,shape,relative energy (eV)
1,differs in other angles,0.000
2,differs in other angles,0.138
3,differs in other angles,0.221

### CN1CCC[C@H]2SCC[C@H](S(=O)(=O)c3ccn[nH]3)[C@H]21

conformer,shape,relative energy (eV)
1,C9-C10-S11-O12 -90°; C10-S11-C14-C15 -87°; C1 on N2 axial; S7 on C6 equatorial; C10 on C19 axial; C5 on C6 axial; S11 on C10 equatorial; N2 on C19 equatorial,0.000
2,C9-C10-S11-O12 -88°; C10-S11-C14-C15 90°; C1 on N2 axial; S7 on C6 equatorial; C10 on C19 axial; C5 on C6 axial; S11 on C10 equatorial; N2 on C19 equatorial,0.066
3,C9-C10-S11-O12 145°; C10-S11-C14-C15 -87°; C1 on N2 axial; S7 on C6 equatorial; C10 on C19 axial; C5 on C6 axial; S11 on C10 equatorial; N2 on C19 equatorial,0.155
4,C9-C10-S11-O12 28°; C10-S11-C14-C15 -125°; hydrogen bond N18-H···N2 1.94 Å,0.162
5,C9-C10-S11-O12 -87°; C10-S11-C14-C15 -73°,0.162

### CN1CCC[C@H]2SCC[C@H](S(=O)(=O)c3ccn[nH]3)[C@@H]21

conformer,shape,relative energy (eV)
1,C9-C10-S11-O12 41°; C10-S11-C14-C15 -98°; C1 on N2 equatorial; S7 on C6 equatorial; C10 on C19 equatorial; C5 on C6 equatorial; S11 on C10 axial; N2 on C19 equatorial,0.000
2,C9-C10-S11-O12 46°; C10-S11-C14-C15 89°; C1 on N2 equatorial; S7 on C6 equatorial; C10 on C19 equatorial; C5 on C6 equatorial; S11 on C10 axial; N2 on C19 equatorial,0.089
3,C9-C10-S11-O12 -73°; C10-S11-C14-C15 -88°; C1 on N2 equatorial; S7 on C6 equatorial; C10 on C19 equatorial; C5 on C6 equatorial; S11 on C10 axial; N2 on C19 equatorial,0.171
4,C9-C10-S11-O12 -97°; C10-S11-C14-C15 -82°,0.238